**Geometry, computed (isolated molecules, Å, at the energy minimum)**

35
C14H16N2O3
C 0.770 1.918 -0.621
C -0.944 0.636 0.540
H 1.458 0.293 -3.573
H 1.176 3.283 -2.974
H -0.818 -5.693 3.583
C 2.023 2.022 -1.450
H 0.835 -3.716 2.674
C -1.138 3.032 0.382
C -0.240 -3.752 2.657
N -0.713 -1.560 1.566
H -1.675 3.945 0.599
C -1.648 1.811 0.794
H 2.588 1.094 -1.394
O -2.337 -4.457 2.929
H 2.648 2.813 -1.032
C -1.030 -4.750 3.117
N 0.959 -0.497 -0.581
H -0.041 1.098 -3.130
H -2.587 1.743 1.323
H 0.275 -1.359 1.596
C -1.136 -2.758 2.143
H 0.745 1.492 -4.656
H -3.368 -2.841 2.106
C 1.723 2.339 -2.919
C -2.398 -3.231 2.330
C 0.066 3.080 -0.310
H 0.463 4.033 -0.633
C 0.253 0.689 -0.192
C -1.569 -0.618 1.080
H 2.701 -0.924 0.093
C 0.926 1.243 -3.612
O 1.840 -0.872 0.514
H 0.306 -1.271 -0.619
H 2.669 2.493 -3.440
O -2.780 -0.760 1.114
SMILES: CCCc1cccc(C(=O)Nc2ccoc2)c1NO

24
C10H10FNO2
C 2.461 -1.763 -2.246
H -3.457 0.174 2.611
O 1.640 -0.810 -2.676
C -0.724 0.956 0.732
H 2.366 -2.876 -0.449
H 1.121 0.716 1.798
F -4.823 0.887 0.545
C 2.083 -0.879 0.191
H -0.813 1.687 -1.285
H 1.337 -0.283 -1.899
C -2.862 0.501 1.772
C -1.386 1.358 -0.429
N 1.341 0.071 -0.203
O 3.003 -2.531 -2.993
H 2.307 -1.015 1.254
C 0.780 0.976 0.791
H 3.778 -1.884 -0.592
C -1.472 0.526 1.822
H -3.299 1.640 -1.392
C -3.483 0.907 0.607
C -2.771 1.334 -0.502
H 1.146 1.977 0.558
H -0.969 0.208 2.726
C 2.697 -1.877 -0.741
SMILES: O=C(O)C/C=N/Cc1ccc(F)cc1

29
C13H12N2O2
H -0.968 4.333 -0.398
H -1.602 -1.027 -3.075
H 1.461 -0.794 -0.141
O 0.607 0.145 2.615
C -1.400 -0.990 0.313
H 3.217 -1.055 -0.052
H 2.918 3.038 -0.835
C -1.613 -0.536 -0.988
N -0.585 2.526 0.497
C -0.211 3.587 -0.197
C 1.639 1.710 0.257
H 2.264 -0.884 1.446
C -1.431 -1.390 -2.071
C -0.818 -3.166 -0.568
H -0.512 -4.188 -0.400
C -0.999 -2.311 0.514
H -0.824 -2.665 1.521
H -1.797 -0.573 2.391
H -2.194 0.762 1.274
C 2.371 -0.562 0.414
C -0.117 0.524 1.721
C -1.499 -0.046 1.488
C 1.918 2.889 -0.449
H -0.890 -3.369 -2.705
N 1.016 3.831 -0.673
C -1.031 -2.706 -1.864
C 0.344 1.592 0.767
H -1.918 0.490 -1.150
O 2.656 0.836 0.348
SMILES: COc1cncnc1C(=O)Cc1ccccc1

32
C13H15ClO3
H -4.019 -1.873 -2.775
O -0.279 0.885 2.362
C -2.089 0.222 0.924
H 2.357 -1.547 2.657
C -3.151 -0.864 -1.079
H 1.308 2.398 -1.739
O -0.060 1.107 0.128
C -2.219 -2.816 -2.102
H 2.271 4.557 -1.109
C 1.558 2.616 -0.707
Cl -2.279 -4.047 -3.319
C -2.113 -0.833 -0.153
O 1.947 -0.779 0.837
C 2.077 3.794 -0.370
C 2.535 -0.622 2.116
H 3.240 0.618 0.028
H -2.703 1.071 0.615
C -0.715 0.756 1.247
H 2.320 4.025 0.659
C 1.312 1.522 0.277
H 2.080 0.201 2.669
H 1.462 1.877 1.295
H -0.286 -1.791 0.467
C -1.122 -1.813 -0.221
C -1.169 -2.805 -1.192
H 1.970 -0.037 -1.029
H -2.500 -0.159 1.857
C -3.214 -1.852 -2.056
C 2.189 0.311 -0.019
H 3.612 -0.459 2.025
H -3.922 -0.106 -1.046
H -0.398 -3.558 -1.250
SMILES: C=C[C@H](COC)OC(=O)Cc1ccc(Cl)cc1

26
C10H13N3
N -1.111 0.459 -3.031
C -0.360 0.794 0.331
C 1.181 -3.352 0.668
H 0.153 0.483 1.255
H 1.082 3.795 0.134
H 1.402 2.558 1.368
H -1.026 2.761 2.033
C 1.063 2.726 0.334
H 1.272 0.300 -0.994
C 1.227 -2.008 0.322
C 0.239 -0.013 -0.836
C 0.233 -1.489 -0.503
N 0.228 -4.192 0.257
H 2.031 -1.382 0.686
H -1.484 -4.374 -0.862
N -0.280 2.221 0.111
C -0.763 -2.353 -0.938
H 1.948 -3.776 1.303
H -1.408 0.511 0.428
H 1.772 2.251 -0.342
H -1.165 3.990 0.763
C -0.719 -3.683 -0.532
H -2.237 2.588 0.742
C -0.501 0.271 -2.068
H -1.550 -2.009 -1.594
C -1.225 2.923 0.963
SMILES: CN(C)C[C@H](C#N)c1ccncc1

39
C10H20ClN6OP
N -2.254 -0.323 -1.837
H 0.549 1.358 -2.607
H 2.330 -0.503 1.627
H -0.592 -0.708 -3.002
H 2.008 -0.782 3.334
H -2.757 0.468 -1.448
C 1.573 -0.844 2.336
C -0.226 1.090 -1.886
H -0.259 -0.209 4.330
N -0.954 -1.432 0.671
H -0.231 2.103 2.509
H -0.702 4.356 -1.321
Cl -1.698 1.007 -4.155
C 0.663 1.477 2.536
C -1.159 0.130 -2.609
C 1.355 -1.099 -1.261
C -0.937 2.345 -1.418
H -1.588 -1.633 1.434
C 2.319 -2.435 -2.561
N 1.728 -3.238 -1.692
H -1.147 0.685 0.845
N 2.130 -1.107 -2.343
C 0.312 0.015 2.262
H 0.580 3.534 -2.148
N -0.270 3.501 -1.619
C -0.375 -0.098 0.877
H -0.844 -1.516 3.319
H 0.477 -2.616 -0.125
H -1.626 0.076 3.254
N 1.119 -2.360 -0.868
H -1.527 -1.380 -0.169
H 1.375 1.866 1.809
H 2.908 -2.820 -3.374
H 1.110 1.569 3.527
H 1.352 -1.890 2.129
O -2.018 2.307 -0.849
P 0.817 0.440 -0.464
C -0.669 -0.440 3.347
H -2.875 -0.892 -2.394
SMILES: CC(C)(C)[C@H](N)[P@@](c1ncn[nH]1)[C@H](C(N)=O)[C@@H](N)Cl